## Reaction energies (calculated, isolated molecules, 298.15 K, from a machine-learned potential, ±0.05 eV)

reaction: type | reaction enthalpy (eV) | ΔG (eV)
Sc1ccc2cc(CCCc3nccc4ccccc34)ccc2c1 + chlorine, ClCl ⇌ Sc1ccc2cc(CCC(Cl)c3nccc4ccccc34)ccc2c1 + hydrogen chloride, Cl: chlorination of a saturated carbon | -1.248 | -1.217